## Electron affinities of radicals (calculated, gas phase, 298.15 K, ±2 kJ/mol)

radical: anion, electron affinity (kJ/mol)
- C=CC1CCCC1[N]C: C=CC1CCCC1[N-]C, 89